## Calculated reaction enthalpies from bond strengths (gas phase, 298.15 K, bond dissociation enthalpies in kJ/mol, from a machine-learned potential, ±3 kJ/mol)

Oc1cc2cccc(-c3ccccc3)c2[nH]1 + OO (hydrogen peroxide) -> Oc1cc2cccc(O)c2[nH]1 + Oc1ccccc1 (phenol): ΔH -224.3 kJ/mol
  broken: C-C in Oc1cc2cccc(-c3ccccc3)c2[nH]1 500.6, O-O in OO (hydrogen peroxide) 209.5
  formed: C-O in Oc1cc2cccc(O)c2[nH]1 468.5, C-O in Oc1ccccc1 (phenol) 465.9